Deprotonation enthalpies, computed (gas phase, 298.15 K, ±1.8 kJ/mol):

ONC1CCNS1

ion formed    atom  deprotonation enthalpy (kJ/mol)
ONC1CC[N-]S1  N     1522.7
[O-]NC1CCNS1  O     1540.4

ONC1CCOC1

ion formed    atom  deprotonation enthalpy (kJ/mol)
[O-]NC1CCOC1  O     1562.6
O[N-]C1CCOC1  N     1603.6

ONC1CCON1

ion formed    atom  deprotonation enthalpy (kJ/mol)
[O-]NC1CCON1  O     1527.8
ONC1CCO[N-]1  N     1550.6
O[N-]C1CCON1  N     1575.1

ONC1CCSCO1

ion formed     atom  deprotonation enthalpy (kJ/mol)
[O-]NC1CCSCO1  O     1539.8